# Proton affinities, computed (gas phase, 298.15 K, machine-learned potential, ±0.5 kcal/mol)

## [N-]=[N+]=NC(=O)CC(=O)NCC=O

ion formed: atom | proton affinity (kcal/mol)
[N-]=[N+]=NC(=O)CC(=[OH+])NCC=O: O | 216.0

## [N-]=[N+]=NCC(=O)NCC=O

[N-]=[N+]=NCC(=[OH+])NCC=O: O | 209.0

## [N-]=[N+]=NCC(=O)NCCc1ccccc1

[N-]=[N+]=NCC(=[OH+])NCCc1ccccc1: O | 216.8